Calculated enthalpies of homolysis (isolated molecules, 298.15 K, from a machine-learned potential, ±0.5 kcal/mol):

**CC(=O)Nc1ccccc1C=O**

{"bond": "C-N", "radicals_formed": "C[C]=O + [NH]c1ccccc1C=O", "enthalpy_of_homolysis_kcal_per_mol": 87.7}
{"bond": "C-C", "radicals_formed": "[CH3] + O=[C]Nc1ccccc1C=O", "enthalpy_of_homolysis_kcal_per_mol": 89.1}
{"bond": "C-H", "radicals_formed": "CC(=O)Nc1ccccc1[C]=O + [H]", "enthalpy_of_homolysis_kcal_per_mol": 92.4}
{"bond": "C-H", "radicals_formed": "[CH2]C(=O)Nc1ccccc1C=O + [H]", "enthalpy_of_homolysis_kcal_per_mol": 97.7}
{"bond": "N-H", "radicals_formed": "CC(=O)[N]c1ccccc1C=O + [H]", "enthalpy_of_homolysis_kcal_per_mol": 102.5}
{"bond": "C-C", "radicals_formed": "CC(=O)Nc1[c]cccc1 + [CH]=O", "enthalpy_of_homolysis_kcal_per_mol": 103.9}
{"bond": "C-H", "radicals_formed": "CC(=O)Nc1c[c]ccc1C=O + [H]", "enthalpy_of_homolysis_kcal_per_mol": 112.5}
{"bond": "C-H", "radicals_formed": "CC(=O)Nc1[c]cccc1C=O + [H]", "enthalpy_of_homolysis_kcal_per_mol": 113.1}
{"bond": "C-H", "radicals_formed": "CC(=O)Nc1ccc[c]c1C=O + [H]", "enthalpy_of_homolysis_kcal_per_mol": 113.2}
{"bond": "C-H", "radicals_formed": "CC(=O)Nc1cc[c]cc1C=O + [H]", "enthalpy_of_homolysis_kcal_per_mol": 113.9}
{"bond": "C-N", "radicals_formed": "CC([NH])=O + O=Cc1[c]cccc1", "enthalpy_of_homolysis_kcal_per_mol": 114.9}

**CC1CC(C(F)(F)F)C(=O)O1**

{"bond": "C-C", "radicals_formed": "[CH3] + O=C1O[CH]CC1C(F)(F)F", "enthalpy_of_homolysis_kcal_per_mol": 90.8}
{"bond": "C-C", "radicals_formed": "CC1C[CH]C(=O)O1 + F[C](F)F", "enthalpy_of_homolysis_kcal_per_mol": 91.7}
{"bond": "C-H", "radicals_formed": "C[C]1CC(C(F)(F)F)C(=O)O1 + [H]", "enthalpy_of_homolysis_kcal_per_mol": 96.2}
{"bond": "C-H", "radicals_formed": "CC1C[C](C(F)(F)F)C(=O)O1 + [H]", "enthalpy_of_homolysis_kcal_per_mol": 97.4}
{"bond": "C-H", "radicals_formed": "CC1[CH]C(C(F)(F)F)C(=O)O1 + [H]", "enthalpy_of_homolysis_kcal_per_mol": 99.9}
{"bond": "C-H", "radicals_formed": "[CH2]C1CC(C(F)(F)F)C(=O)O1 + [H]", "enthalpy_of_homolysis_kcal_per_mol": 103.4}
{"bond": "C-F", "radicals_formed": "CC1CC([C](F)F)C(=O)O1 + [F]", "enthalpy_of_homolysis_kcal_per_mol": 126.5}

**O=C(CC1CO1)N=Cc1ccc(Cl)cc1**

{"bond": "C-C", "radicals_formed": "O=[C]N=Cc1ccc(Cl)cc1 + [CH2]C1CO1", "enthalpy_of_homolysis_kcal_per_mol": 63.4}
{"bond": "C-N", "radicals_formed": "O=[C]CC1CO1 + [N]=Cc1ccc(Cl)cc1", "enthalpy_of_homolysis_kcal_per_mol": 79.4}
{"bond": "C-C", "radicals_formed": "[CH2]C(=O)N=Cc1ccc(Cl)cc1 + [CH]1CO1", "enthalpy_of_homolysis_kcal_per_mol": 90.3}
{"bond": "C-H", "radicals_formed": "O=C([CH]C1CO1)N=Cc1ccc(Cl)cc1 + [H]", "enthalpy_of_homolysis_kcal_per_mol": 90.8}
{"bond": "C-Cl", "radicals_formed": "O=C(CC1CO1)N=Cc1cc[c]cc1 + [Cl]", "enthalpy_of_homolysis_kcal_per_mol": 96.9}
{"bond": "C-H", "radicals_formed": "O=C(CC1CO1)N=[C]c1ccc(Cl)cc1 + [H]", "enthalpy_of_homolysis_kcal_per_mol": 100.2}
{"bond": "C-H", "radicals_formed": "O=C(C[C]1CO1)N=Cc1ccc(Cl)cc1 + [H]", "enthalpy_of_homolysis_kcal_per_mol": 102.5}
{"bond": "C-H", "radicals_formed": "O=C(CC1[CH]O1)N=Cc1ccc(Cl)cc1 + [H]", "enthalpy_of_homolysis_kcal_per_mol": 103.9}
{"bond": "C-C", "radicals_formed": "[CH]=NC(=O)CC1CO1 + Clc1cc[c]cc1", "enthalpy_of_homolysis_kcal_per_mol": 109.3}
{"bond": "C-H", "radicals_formed": "O=C(CC1CO1)N=Cc1[c]cc(Cl)cc1 + [H]", "enthalpy_of_homolysis_kcal_per_mol": 113.7}
{"bond": "C-H", "radicals_formed": "O=C(CC1CO1)N=Cc1c[c]c(Cl)cc1 + [H]", "enthalpy_of_homolysis_kcal_per_mol": 114.7}